**Effects of one substituent, computed (isolated molecules, 298.15 K, machine-learned potential, ±0.6 kcal/mol)**

**Bond dissociation enthalpy**

substituent: molecule; product; bond dissociation enthalpy (kcal/mol)
2-hydroxyethyl: C=CC(CC(C)=O)OC(=O)CCCO; C=C[C](CC(C)=O)OC(=O)CCCO + [H]; 81.7
H: C=CC(CC(C)=O)OC(C)=O; C=C[C](CC(C)=O)OC(C)=O + [H]; 84.4
dimethylamino: C=CC(CC(C)=O)OC(=O)CN(C)C; C=C[C](CC(C)=O)OC(=O)CN(C)C + [H]; 85.3
formyl: C=CC(CC(C)=O)OC(=O)CC=O; C=C[C](CC(C)=O)OC(=O)CC=O + [H]; 85.4
silyl: C=CC(CC(C)=O)OC(=O)C[SiH3]; C=C[C](CC(C)=O)OC(=O)C[SiH3] + [H]; 85.7
allyl: C=CCCC(=O)OC(C=C)CC(C)=O; C=CCCC(=O)O[C](C=C)CC(C)=O + [H]; 86.3

**Deprotonation enthalpy**

substituent: molecule; product; deprotonation enthalpy (kcal/mol)
carboxy: CS(=O)(=O)C(O)C(=O)OCC(=O)O; CS(=O)(=O)[C-](O)C(=O)OCC(=O)O; 332.0
nitro: CS(=O)(=O)C(O)C(=O)OC[N+](=O)[O-]; CS(=O)(=O)[C-](O)C(=O)OC[N+](=O)[O-]; 335.3
methylsulfonyl: CS(=O)(=O)COC(=O)C(O)S(C)(=O)=O; CS(=O)(=O)COC(=O)[C-](O)S(C)(=O)=O; 336.3
carbamoyl: CS(=O)(=O)C(O)C(=O)OCC(N)=O; CS(=O)(=O)[C-](O)C(=O)OCC(N)=O; 337.9
cyano: CS(=O)(=O)C(O)C(=O)OCC#N; CS(=O)(=O)[C-](O)C(=O)OCC#N; 338.1
bromo: CS(=O)(=O)C(O)C(=O)OCBr; CS(=O)(=O)[C-](O)C(=O)OCBr; 338.6
chloro: CS(=O)(=O)C(O)C(=O)OCCl; CS(=O)(=O)[C-](O)C(=O)OCCl; 339.9
trifluoromethyl: CS(=O)(=O)C(O)C(=O)OCC(F)(F)F; CS(=O)(=O)[C-](O)C(=O)OCC(F)(F)F; 340.2
acetyl: CC(=O)COC(=O)C(O)S(C)(=O)=O; CC(=O)COC(=O)[C-](O)S(C)(=O)=O; 341.1
formyl: CS(=O)(=O)C(O)C(=O)OCC=O; CS(=O)(=O)[C-](O)C(=O)OCC=O; 341.1
fluoro: CS(=O)(=O)C(O)C(=O)OCF; CS(=O)(=O)[C-](O)C(=O)OCF; 341.4
hydroxy: CS(=O)(=O)C(O)C(=O)OCO; CS(=O)(=O)[C-](O)C(=O)OCO; 341.9
acetamido: CC(=O)NCOC(=O)C(O)S(C)(=O)=O; CC(=O)NCOC(=O)[C-](O)S(C)(=O)=O; 342.0
acetoxy: CC(=O)OCOC(=O)C(O)S(C)(=O)=O; CC(=O)OCOC(=O)[C-](O)S(C)(=O)=O; 342.4
hydroxymethyl: CS(=O)(=O)C(O)C(=O)OCCO; CS(=O)(=O)[C-](O)C(=O)OCCO; 342.8
mercapto: CS(=O)(=O)C(O)C(=O)OCS; CS(=O)(=O)[C-](O)C(=O)OCS; 343.0
methylthio: CSCOC(=O)C(O)S(C)(=O)=O; CSCOC(=O)[C-](O)S(C)(=O)=O; 344.7
methoxycarbonyl: COC(=O)COC(=O)C(O)S(C)(=O)=O; COC(=O)COC(=O)[C-](O)S(C)(=O)=O; 345.0
ethynyl: C#CCOC(=O)C(O)S(C)(=O)=O; C#CCOC(=O)[C-](O)S(C)(=O)=O; 345.6
phenyl: CS(=O)(=O)C(O)C(=O)OCc1ccccc1; CS(=O)(=O)[C-](O)C(=O)OCc1ccccc1; 345.7
amino: CS(=O)(=O)C(O)C(=O)OCN; CS(=O)(=O)[C-](O)C(=O)OCN; 345.8
benzyl: CS(=O)(=O)C(O)C(=O)OCCc1ccccc1; CS(=O)(=O)[C-](O)C(=O)OCCc1ccccc1; 345.9
methoxy: COCOC(=O)C(O)S(C)(=O)=O; COCOC(=O)[C-](O)S(C)(=O)=O; 346.1
aminomethyl: CS(=O)(=O)C(O)C(=O)OCCN; CS(=O)(=O)[C-](O)C(=O)OCCN; 346.7
vinyl: C=CCOC(=O)C(O)S(C)(=O)=O; C=CCOC(=O)[C-](O)S(C)(=O)=O; 347.0
tert-butyl: CC(C)(C)COC(=O)C(O)S(C)(=O)=O; CC(C)(C)COC(=O)[C-](O)S(C)(=O)=O; 347.9
dimethylamino: CN(C)COC(=O)C(O)S(C)(=O)=O; CN(C)COC(=O)[C-](O)S(C)(=O)=O; 348.3
isopropyl: CC(C)COC(=O)C(O)S(C)(=O)=O; CC(C)COC(=O)[C-](O)S(C)(=O)=O; 348.5
ethyl: CCCOC(=O)C(O)S(C)(=O)=O; CCCOC(=O)[C-](O)S(C)(=O)=O; 348.8
H: COC(=O)C(O)S(C)(=O)=O; COC(=O)[C-](O)S(C)(=O)=O; 349.2
methyl: CCOC(=O)C(O)S(C)(=O)=O; CCOC(=O)[C-](O)S(C)(=O)=O; 349.8
cyclopropyl: CS(=O)(=O)C(O)C(=O)OCC1CC1; CS(=O)(=O)[C-](O)C(=O)OCC1CC1; 349.9

**Hydrolysis of the nitrite with O**

substituent: molecule; product; reaction enthalpy (kcal/mol)
acetoxy: CC(=O)OCON=O; CC(=O)OCO + O=NO; 0.3
methylsulfinyl: CS(=O)CON=O; CS(=O)CO + O=NO; 0.9
formyl: O=CCON=O; O=CCO + O=NO; 1.0
nitro: O=NOC[N+](=O)[O-]; O=[N+]([O-])CO + O=NO; 1.0
acetyl: CC(=O)CON=O; CC(=O)CO + O=NO; 1.2
carboxy: O=NOCC(=O)O; O=C(O)CO + O=NO; 1.5
trifluoromethoxy: O=NOCOC(F)(F)F; OCOC(F)(F)F + O=NO; 1.7
acetamido: CC(=O)NCON=O; CC(=O)NCO + O=NO; 1.9
fluoro: O=NOCF; OCF + O=NO; 2.3
chloro: O=NOCCl; OCCl + O=NO; 2.5
carboxymethyl: O=NOCCC(=O)O; O=C(O)CCO + O=NO; 2.9
cyano: N#CCON=O; N#CCO + O=NO; 3.0
trifluoromethyl: O=NOCC(F)(F)F; OCC(F)(F)F + O=NO; 3.0
oxiranyl: O=NOCC1CO1; OCC1CO1 + O=NO; 3.1
hydroxy: O=NOCO; OCO + O=NO; 3.1
mercapto: O=NOCS; OCS + O=NO; 3.3
methylthio: CSCON=O; CSCO + O=NO; 3.5
fluoromethyl: O=NOCCF; OCCF + O=NO; 3.8
methoxymethyl: COCCON=O; COCCO + O=NO; 3.8
aminomethyl: NCCON=O; NCCO + O=NO; 4.0
ethynyl: C#CCON=O; C#CCO + O=NO; 4.1
propargyl: C#CCCON=O; C#CCCO + O=NO; 4.2
4-pyridyl: O=NOCc1ccncc1; OCc1ccncc1 + O=NO; 4.4
allyl: C=CCCON=O; C=CCCO + O=NO; 4.5
propynyl: CC#CCON=O; CC#CCO + O=NO; 4.6
hydroxymethyl: O=NOCCO; OCCO + O=NO; 4.6
2-thienyl: O=NOCc1cccs1; OCc1cccs1 + O=NO; 4.7
4-(trifluoromethyl)phenyl: O=NOCc1ccc(C(F)(F)F)cc1; OCc1ccc(C(F)(F)F)cc1 + O=NO; 4.9
phenyl: O=NOCc1ccccc1; OCc1ccccc1 + O=NO; 5.1
4-methylphenyl: Cc1ccc(CON=O)cc1; Cc1ccc(CO)cc1 + O=NO; 5.2
isopropenyl: C=C(C)CON=O; C=C(C)CO + O=NO; 5.4
tert-butyl: CC(C)(C)CON=O; CC(C)(C)CO + O=NO; 5.4
4-chlorophenyl: O=NOCc1ccc(Cl)cc1; OCc1ccc(Cl)cc1 + O=NO; 5.4
4-aminophenyl: Nc1ccc(CON=O)cc1; Nc1ccc(CO)cc1 + O=NO; 5.5
cyclopropyl: O=NOCC1CC1; OCC1CC1 + O=NO; 5.6
methyl: CCON=O; CCO + O=NO; 5.9
cyclobutyl: O=NOCC1CCC1; OCC1CCC1 + O=NO; 6.1
ethyl: CCCON=O; CCCO + O=NO; 6.2
silyl: O=NOC[SiH3]; OC[SiH3] + O=NO; 6.3
trimethylsilyl: C[Si](C)(C)CON=O; C[Si](C)(C)CO + O=NO; 7.2